Calculated molecules in contact (gas phase, best geometry found, against the relaxed molecules far apart, from a machine-learned potential, ±0.1 kcal/mol)

pair: energy gained on contact (kcal/mol)
O[C@@H]1CO1 with methanethiol (CS): 6.6
C=C(C)CC#N with dimethylamine (CNC): 5.0
ethylene oxide (C1CO1) with 2-hydroxypyridine (Oc1ccccn1): 4.2
F[C@@H]1C=COC1 with acetylene (C#C): 2.9
C/C=C/P(C)C with ethane (CC): 2.4
C=C(C)N(C)C with ethanol (CCO): 5.5
Cl/C=C/Br with dimethyl sulfide (CSC): 4.1
CCC(Cl)Cl with acetone (CC(C)=O): 5.6
CC(=N)C(N)=O with chloromethane (CCl): 4.5
C=C/C=C/C=O with dimethyl ether (COC): 4.3
ammonia (N) with chlorine (ClCl): 4.9
[SiH3]OCBr with methane (C): 1.7

14
O[C@@H]1CO1 and CS, energy gained on contact 6.6 kcal/mol
O 1.00 1.09 0.67
C -0.13 1.11 1.43
C -0.66 -0.07 2.10
O -1.29 0.49 0.92
H 1.12 0.20 0.31
H -0.29 2.10 1.85
H -1.24 0.01 3.01
H -0.16 -1.02 1.94
C 0.42 -0.38 -2.43
S 0.60 -1.65 -1.14
H -0.37 -0.65 -3.11
H 1.36 -0.36 -2.97
H 0.23 0.59 -1.98
H -0.60 -1.46 -0.59

23
C=C(C)CC#N and CNC, energy gained on contact 5.0 kcal/mol
C -1.60 3.18 0.06
C -1.06 1.98 -0.15
C -1.86 0.76 -0.47
C 0.43 1.79 -0.03
C 1.02 1.25 -1.26
N 1.47 0.79 -2.22
H -2.67 3.33 -0.00
H -0.99 4.05 0.29
H -1.58 0.36 -1.45
H -2.92 0.98 -0.49
H -1.66 -0.03 0.26
H 0.93 2.72 0.22
H 0.65 1.05 0.75
C -0.11 -2.72 0.30
N 0.79 -1.58 0.18
C 2.07 -1.83 0.82
H -1.02 -2.52 -0.26
H -0.37 -2.86 1.34
H 0.33 -3.65 -0.07
H 0.95 -1.38 -0.80
H 2.74 -1.00 0.64
H 2.55 -2.75 0.46
H 1.92 -1.93 1.89

19
C1CO1 and Oc1ccccn1, energy gained on contact 4.2 kcal/mol
C 1.29 -2.47 1.23
C 0.47 -3.20 0.27
O 1.53 -2.34 -0.17
H 0.88 -1.59 1.70
H 2.06 -3.00 1.78
H 0.65 -4.25 0.11
H -0.52 -2.83 0.05
O -1.37 -0.42 0.76
C -0.96 0.72 0.14
C 0.22 0.68 -0.61
C 0.62 1.85 -1.22
C -0.16 3.00 -1.07
C -1.31 2.92 -0.30
N -1.71 1.79 0.30
H -2.18 -0.19 1.21
H 0.78 -0.25 -0.69
H 1.52 1.87 -1.81
H 0.12 3.93 -1.53
H -1.94 3.78 -0.15